## Computed conformers (isolated molecules, atoms numbered as in the SMILES, hydrogens last, ±0.4 kJ/mol)

### CC(C)(C)[C@@H]1C[C@@H](N)C[C@H]2CCN[C@H]21

conformer	shape	relative energy (kJ/mol)
1	C1-C2-C5-C6 52°; C6-C7-N8-H28 174°	0.0
2	C1-C2-C5-C6 82°; C6-C7-N8-H28 60°; C2 on C5 axial; N8 on C7 equatorial; C11 on C10 equatorial; N13 on C14 axial	4.8
3	C1-C2-C5-C6 51°; C6-C7-N8-H28 62°	7.1
4	C1-C2-C5-C6 76°; C6-C7-N8-H28 64°	10.7
5	C1-C2-C5-C6 80°; C6-C7-N8-H28 59°	12.2

### CC(C)(C)[C@H]1C[C@@H](/N=N/c2cnc(O)c(S(=O)(=O)CC(F)F)n2)C1

conformer	shape	relative energy (kJ/mol)
1	C1-C2-C5-C6 -55°; C6-C7-N8-N9 -128°; N8-N9-C10-C11 21°; N12-C13-O14-H39 176°; C13-C15-S16-O17 13°; hydrogen bond O14-H···O17 1.79 Å	0.0
2	C1-C2-C5-C6 -55°; C6-C7-N8-N9 -128°; N8-N9-C10-C11 20°; N12-C13-O14-H39 176°; C13-C15-S16-O17 -116°; hydrogen bond O14-H···O18 1.78 Å	6.5
3	C1-C2-C5-C6 -56°; C6-C7-N8-N9 -131°; N8-N9-C10-C11 -18°; N12-C13-O14-H39 177°; C13-C15-S16-O17 -116°; hydrogen bond O14-H···O18 1.77 Å	6.9
4	C1-C2-C5-C6 68°; C6-C7-N8-N9 -131°; N8-N9-C10-C11 -15°; N12-C13-O14-H39 177°; C13-C15-S16-O17 139°; hydrogen bond O14-H···O18 1.78 Å	7.0
5	C1-C2-C5-C6 -53°; C6-C7-N8-N9 -127°; N8-N9-C10-C11 158°; N12-C13-O14-H39 -176°; C13-C15-S16-O17 -17°; hydrogen bond O14-H···O17 1.79 Å	8.9

### CC(C)(C)[C@H]1C[C@H](/N=N/c2cnc(O)c(S(=O)(=O)CC(F)F)n2)C1

conformer	shape	relative energy (kJ/mol)
1	C1-C2-C5-C6 -51°; C6-C7-N8-N9 128°; N8-N9-C10-C11 -21°; N12-C13-O14-H39 -176°; C13-C15-S16-O17 -12°; hydrogen bond O14-H···O17 1.79 Å	0.0
2	C1-C2-C5-C6 -55°; C6-C7-N8-N9 131°; N8-N9-C10-C11 162°; N12-C13-O14-H39 179°; C13-C15-S16-O17 -2°; hydrogen bond O14-H···O17 1.79 Å	6.1
3	C1-C2-C5-C6 -172°; C6-C7-N8-N9 132°; N8-N9-C10-C11 19°; N12-C13-O14-H39 176°; C13-C15-S16-O17 -117°; hydrogen bond O14-H···O18 1.78 Å	6.5
4	C1-C2-C5-C6 66°; C6-C7-N8-N9 130°; N8-N9-C10-C11 -158°; N12-C13-O14-H39 177°; C13-C15-S16-O17 17°; hydrogen bond O14-H···O17 1.79 Å	6.9